**Conformers (calculated, isolated molecules, atoms numbered as in the SMILES, hydrogens last, machine-learned potential, ±0.004 eV)**

COc1cscc1C(C)=O:

conformer: shape | energy above the lowest (eV)
1: C1-O2-C3-C4 0°; C6-C7-C8-C9 -180° | 0.000
2: C1-O2-C3-C4 0°; C6-C7-C8-C9 0° | 0.105
3: C1-O2-C3-C4 105°; C6-C7-C8-C9 7° | 0.172

C#C[C@@H]1CC[C@@](C#N)(NCC[C@@H]2C[C@@H]3CCN[C@H]3CO2)C[C@@H]1C#N:

1: C5-C6-N9-C10 -177°; C6-N9-C10-C11 157°; N9-C10-C11-C12 -74°; C10-C11-C12-C13 -170°; C2 on C3 axial; C7 on C6 equatorial; N9 on C6 axial; C23 on C22 equatorial; C11 on C12 equatorial; C15 on C14 equatorial; N17 on C18 equatorial; hydrogen bond N9-H···O20 2.01 Å | 0.000
2: C5-C6-N9-C10 -62°; C6-N9-C10-C11 -174°; N9-C10-C11-C12 -180°; C10-C11-C12-C13 -178°; C2 on C3 axial; C7 on C6 equatorial; N9 on C6 axial; C23 on C22 equatorial; C11 on C12 equatorial; C15 on C14 equatorial; N17 on C18 equatorial | 0.098
3: C5-C6-N9-C10 -56°; C6-N9-C10-C11 -76°; N9-C10-C11-C12 -72°; C10-C11-C12-C13 179°; C2 on C3 axial; C7 on C6 equatorial; N9 on C6 axial; C23 on C22 equatorial; C11 on C12 equatorial; C15 on C14 equatorial; N17 on C18 equatorial; hydrogen bond N9-H···O20 2.08 Å | 0.134
4: C5-C6-N9-C10 -62°; C6-N9-C10-C11 -174°; N9-C10-C11-C12 174°; C10-C11-C12-C13 59°; C2 on C3 axial; C7 on C6 equatorial; N9 on C6 axial; C23 on C22 equatorial; C11 on C12 equatorial; C15 on C14 equatorial; N17 on C18 equatorial | 0.165
5: C5-C6-N9-C10 -175°; C6-N9-C10-C11 173°; N9-C10-C11-C12 73°; C10-C11-C12-C13 -73°; C2 on C3 axial; C7 on C6 equatorial; N9 on C6 axial; C23 on C22 equatorial; C11 on C12 equatorial; C15 on C14 equatorial; N17 on C18 equatorial | 0.175

C#C[C@@H]1CC[C@@](C#N)(NCC[C@@H]2C[C@H]3CCN[C@@H]3CO2)C[C@H]1C#N:

1: C5-C6-N9-C10 -174°; C6-N9-C10-C11 171°; N9-C10-C11-C12 179°; C10-C11-C12-C13 -175° | 0.000
2: C5-C6-N9-C10 -176°; C6-N9-C10-C11 151°; N9-C10-C11-C12 43°; C10-C11-C12-C13 47°; hydrogen bond N9-H···O20 2.11 Å | 0.017
3: C5-C6-N9-C10 -66°; C6-N9-C10-C11 -168°; N9-C10-C11-C12 -180°; C10-C11-C12-C13 -61° | 0.032
4: C5-C6-N9-C10 -54°; C6-N9-C10-C11 -154°; N9-C10-C11-C12 69°; C10-C11-C12-C13 -174° | 0.041
5: C5-C6-N9-C10 -173°; C6-N9-C10-C11 172°; N9-C10-C11-C12 64°; C10-C11-C12-C13 -78° | 0.072

C#C[C@@H]1CC[C@@](C#N)(NCC[C@H]2C[C@@H]3CCN[C@@H]3CO2)C[C@@H]1C#N:

1: C5-C6-N9-C10 -66°; C6-N9-C10-C11 -168°; N9-C10-C11-C12 75°; C10-C11-C12-C13 176°; hydrogen bond N9-H···O20 2.00 Å | 0.000
2: C5-C6-N9-C10 -73°; C6-N9-C10-C11 -108°; N9-C10-C11-C12 -62°; C10-C11-C12-C13 -53°; hydrogen bond N9-H···O20 2.03 Å | 0.087
3: C5-C6-N9-C10 -65°; C6-N9-C10-C11 -173°; N9-C10-C11-C12 -176°; C10-C11-C12-C13 -58° | 0.098
4: C5-C6-N9-C10 -62°; C6-N9-C10-C11 -167°; N9-C10-C11-C12 62°; C10-C11-C12-C13 59° | 0.125
5: C5-C6-N9-C10 -170°; C6-N9-C10-C11 177°; N9-C10-C11-C12 59°; C10-C11-C12-C13 57° | 0.135

C#C[C@@H]1CC[C@](C#N)(NCC[C@@H]2C[C@@H]3CCN[C@@H]3CO2)C[C@@H]1C#N:

1: C5-C6-N9-C10 63°; C6-N9-C10-C11 161°; N9-C10-C11-C12 -76°; C10-C11-C12-C13 -174°; C2 on C3 axial; C7 on C6 axial; N9 on C6 equatorial; C23 on C22 equatorial; C11 on C12 equatorial; C15 on C14 equatorial; N17 on C18 axial; hydrogen bond N9-H···O20 2.03 Å | 0.000
2: C5-C6-N9-C10 73°; C6-N9-C10-C11 -145°; N9-C10-C11-C12 64°; C10-C11-C12-C13 -180°; C2 on C3 axial; C7 on C6 axial; N9 on C6 equatorial; C23 on C22 equatorial; C11 on C12 equatorial; C15 on C14 equatorial; N17 on C18 axial | 0.068
3: C5-C6-N9-C10 167°; C6-N9-C10-C11 173°; N9-C10-C11-C12 47°; C10-C11-C12-C13 168° | 0.234
4: C5-C6-N9-C10 -65°; C6-N9-C10-C11 -105°; N9-C10-C11-C12 -179°; C10-C11-C12-C13 -178°; C2 on C3 axial; C7 on C6 axial; N9 on C6 equatorial; C23 on C22 equatorial; C11 on C12 equatorial; C15 on C14 equatorial; N17 on C18 axial | 0.264
5: C5-C6-N9-C10 176°; C6-N9-C10-C11 -171°; N9-C10-C11-C12 -172°; C10-C11-C12-C13 -61°; C2 on C3 equatorial; C7 on C6 equatorial; N9 on C6 axial; C23 on C22 axial; C11 on C12 equatorial; C15 on C14 equatorial; N17 on C18 axial | 0.268

OC/C=N/CC(F)(F)F:

1: H10-O1-C2-C3 2°; O1-C2-C3-N4 -1°; C3-N4-C5-C6 121°; N4-C5-C6-F7 -60°; hydrogen bond O1-H···N4 2.06 Å | 0.000
2: H10-O1-C2-C3 -69°; O1-C2-C3-N4 127°; C3-N4-C5-C6 124°; N4-C5-C6-F7 -60° | 0.121
3: H10-O1-C2-C3 -73°; O1-C2-C3-N4 131°; C3-N4-C5-C6 -116°; N4-C5-C6-F7 -180° | 0.130